Deprotonation enthalpies of C#CCc1cc(OC(F)(F)F)no1 (calculated, isolated molecules, 298.15 K, machine-learned potential, ±0.02 eV):

ion formed: atom, deprotonation enthalpy (eV)
- [C-]#CCc1cc(OC(F)(F)F)no1: C, 15.869